# Electron affinities of radicals (computed, isolated molecules, 298.15 K, from a machine-learned potential, ±2 kJ/mol)

| radical | anion | electron affinity (kJ/mol) |
| --- | --- | --- |
| COC([CH]S(C)(=O)=O)(OC)SC | COC([CH-]S(C)(=O)=O)(OC)SC | 246.3 |
| [CH2]S(=O)(=O)CC(OC)(OC)SC | [CH2-]S(=O)(=O)CC(OC)(OC)SC | 227.1 |